## Binding of pairs of molecules (calculated, isolated molecules, best geometry found, against the relaxed molecules far apart, machine-learned potential, ±0.4 kJ/mol)

pair                    binding energy (kJ/mol)  closest contact
NCC#[N+][O-] with CF    21.5                     H···F 2.24 Å
C/N=C/B(O)O with CC#N   17.3                     H···N 2.02 Å
OC[C@@H]1C=CC1 with CF  14.2                     H···F 2.01 Å

14
NCC#[N+][O-] and CF, binding energy 21.5 kJ/mol
N 1.708 1.190 -0.627
C 0.919 1.628 0.507
C -0.541 1.394 0.381
N -1.589 0.976 0.106
O -2.704 0.565 -0.153
H 1.428 1.679 -1.466
H 1.558 0.202 -0.784
H 1.260 1.102 1.396
H 1.086 2.689 0.675
C -0.688 -2.323 -0.011
F 0.483 -1.569 0.056
H -1.534 -1.647 -0.090
H -0.628 -2.966 -0.884
H -0.756 -2.921 0.894

18
C/N=C/B(O)O and CC#N, binding energy 17.3 kJ/mol
C -1.530 1.415 0.191
N -0.363 0.666 -0.240
C 0.264 1.110 -1.261
B 1.553 0.398 -1.832
O 2.199 1.076 -2.822
O 2.032 -0.792 -1.420
H -1.384 1.746 1.219
H -2.399 0.757 0.180
H -1.733 2.287 -0.439
H -0.091 2.023 -1.759
H 2.970 0.593 -3.128
H 1.530 -1.248 -0.733
C -0.829 -1.467 2.326
C 0.110 -2.076 1.396
N 0.860 -2.553 0.659
H -1.844 -1.604 1.965
H -0.730 -1.925 3.306
H -0.616 -0.405 2.392

19
OC[C@@H]1C=CC1 and CF, binding energy 14.2 kJ/mol
O 1.005 0.305 0.398
C 0.662 -0.278 -0.849
C -0.144 -1.521 -0.577
C -0.787 -2.170 -1.787
C -2.038 -1.954 -1.358
C -1.603 -1.274 -0.077
H 1.495 1.116 0.239
H 1.562 -0.533 -1.418
H 0.063 0.413 -1.452
H 0.428 -2.198 0.060
H -0.372 -2.637 -2.669
H -3.012 -2.189 -1.765
H -1.866 -1.790 0.845
H -1.864 -0.220 0.016
C 1.254 2.989 2.144
F 1.984 2.928 0.957
H 0.599 3.853 2.093
H 0.680 2.072 2.235
H 1.955 3.089 2.967